Calculated bonds broken and formed (isolated molecules, 298.15 K, bond dissociation enthalpies in kJ/mol, from a machine-learned potential, ±2 kJ/mol)

CC(=O)Nc1ccccc1C(C)(C)C + N → CC(C)(C)N + CC(=O)Nc1ccccc1
Broken: C-C in CC(=O)Nc1ccccc1C(C)(C)C 389.9, N-H in N 448.6
Formed: C-N in CC(C)(C)N 359.0, C-H in CC(=O)Nc1ccccc1 472.3
ΔH = 838.5 - 831.3 = 7.2 kJ/mol

CC(=O)Nc1ccccc1C(C)=O + F → CF + CC(=O)Nc1ccccc1C=O
Broken: C-C in CC(=O)Nc1ccccc1C(C)=O 357.0, F-H in F 570.3
Formed: C-F in CF 461.5, C-H in CC(=O)Nc1ccccc1C=O 386.4
ΔH = 927.3 - 847.9 = 79.4 kJ/mol

CC(=O)Nc1ccccc1C1CC1 + F → CF + O=CNc1ccccc1C1CC1
Broken: C-C in CC(=O)Nc1ccccc1C1CC1 366.9, F-H in F 570.3
Formed: C-F in CF 461.5, C-H in O=CNc1ccccc1C1CC1 392.3
ΔH = 937.2 - 853.8 = 83.4 kJ/mol